Calculated reaction enthalpies from bond strengths (isolated molecules, 298.15 K, bond dissociation enthalpies in kJ/mol, ±2 kJ/mol)

Oc1cc(S)on1 + O (water) -> Oc1cc(O)on1 + S (hydrogen sulfide): ΔH 6.1 kJ/mol
  broken: C-S in Oc1cc(S)on1 389.4, O-H in O (water) 496.4
  formed: C-O in Oc1cc(O)on1 499.2, S-H in S (hydrogen sulfide) 380.5

c1ccc(Cc2cc(C3CC3)no2)cc1 + CCl (chloromethane) -> C (methane) + Clc1ccccc1Cc1cc(C2CC2)no1: ΔH -24.7 kJ/mol
  broken: H-C in c1ccc(Cc2cc(C3CC3)no2)cc1 472.4, C-Cl in CCl (chloromethane) 349.7
  formed: H-C in C (methane) 438.0, C-Cl in Clc1ccccc1Cc1cc(C2CC2)no1 408.8